Calculated positions (Å), relaxed positions (Å), forces (eV/Å, ±0.009) and work on the way back, half of force times distance (eV), a distorted molecule. Atoms in the order of the SMILES, hydrogens last

CS(=O)(=O)Oc1ccc(Br)cc1

atom  x (Å)  y (Å)  z (Å)  x0 (Å)  y0 (Å)  z0 (Å)  Fx (eV/Å)  Fy (eV/Å)  Fz (eV/Å)  work (eV)
C1    0.06   2.13   -1.71  0.04    2.14    -1.70   -2.25      1.37       0.10       0.03
S2    -0.92  0.73   -2.14  -0.92   0.74    -2.14   -1.43      2.30       -0.01      0.01
O3    -0.06  -0.25  -2.64  -0.04   -0.27   -2.65   1.23       -1.74      -0.95      0.03
O4    -2.07  1.18   -2.87  -2.06   1.15    -2.86   0.82       -0.60      0.82       0.02
O5    -1.45  0.26   -0.71  -1.49   0.27    -0.72   -1.00      0.37       -0.27      0.02
C6    -0.62  -0.34  0.21   -0.62   -0.33   0.20    -0.10      0.48       -0.31      0.00
C7    -0.14  -1.59  -0.02  -0.14   -1.60   -0.01   1.65       -1.57      1.57       0.02
C8    0.71   -2.21  0.94   0.68    -2.18   0.95    -1.81      3.84       0.91       0.09
C9    0.97   -1.50  2.15   0.98    -1.48   2.11    0.23       -1.36      -1.83      0.02
Br10  2.05   -2.29  3.44   2.08    -2.27   3.42    0.26       -0.22      0.37       0.00
C11   0.52   -0.23  2.31   0.48    -0.20   2.32    -1.14      1.96       0.71       0.06
C12   -0.33  0.36   1.35   -0.33   0.38    1.35    0.72       0.30       0.88       0.00
H13   -0.63  2.89   -1.21  -0.62   2.89    -1.26   0.98       -0.96      -0.81      0.03
H14   0.50   2.53   -2.62  0.48    2.52    -2.62   -0.02      -0.03      0.03       0.00
H15   0.79   1.83   -1.02  0.82    1.84    -1.01   1.11       -0.42      0.81       0.02
H16   -0.37  -2.14  -0.88  -0.38   -2.13   -0.92   -0.33      -0.31      -0.98      0.02
H17   1.04   -3.16  0.82   1.07    -3.18   0.81    0.94       -2.47      -0.42      0.04
H18   0.71   0.35   3.23   0.72    0.33    3.23    0.05       -0.55      -0.62      0.01
H19   -0.71  1.37   1.48   -0.75   1.37    1.50    0.10       -0.39      0.00       0.00

Sum of the work: 0.41 eV. Energy above the relaxed shape: 0.39 eV